## Calculated vibrations of CS(=O)(=O)c1ccc(C(=O)O)o1, C6H6O5S (gas phase, harmonic)

Vibrational wavenumbers, cm⁻¹: 39, 63, 98, 106, 179, 196, 216, 282, 314, 324, 405, 437, 500, 534, 562, 576, 632, 667, 704, 776, 782, 843, 913, 948, 965, 980, 984, 1031, 1136, 1174, 1201, 1242, 1255, 1354, 1384, 1399, 1406, 1459, 1463, 1542, 1626, 1804, 3061, 3166, 3179, 3273, 3285, 3772
Zero-point energy: 77.5 kcal/mol
Entropy at 298.15 K (vibrations below 60 cm^-1 counted as 60): 442.3 J/(mol K)
Rotational constants (GHz): 2.012, 0.469, 0.415